Distorted molecules: computed positions (Å) and forces (eV/Å, ±0.009); atoms in the order of the SMILES, hydrogens last

# COC(=O)[C@@H]1O[C@H]1SC

Energy above the relaxed shape: 2.047 eV

Positions:
C1 -3.093 1.268 -1.558
O2 -1.665 1.188 -1.451
C3 -1.083 0.296 -0.863
O4 -1.926 -0.719 -0.285
C5 0.270 0.161 -0.664
O6 0.906 -1.109 -0.617
C7 0.882 -0.333 0.574
S8 2.385 0.401 1.141
C9 3.079 -1.055 1.951
H10 -3.480 0.390 -2.067
H11 -3.539 1.333 -0.569
H12 -3.293 2.166 -2.131
H13 0.778 0.920 -1.244
H14 0.224 -0.738 1.335
H15 4.012 -0.746 2.413
H16 2.404 -1.422 2.721
H17 3.278 -1.834 1.219

Forces:
C1 -0.282 -0.339 0.203
O2 -0.465 4.920 -3.086
C3 -8.458 -10.510 5.964
O4 4.411 4.782 -2.660
C5 3.883 1.247 -0.531
O6 -0.257 0.047 -0.034
C7 -0.070 -0.137 0.088
S8 0.066 0.053 -0.014
C9 -0.069 -0.049 -0.012
H10 0.147 -0.043 0.082
H11 0.163 -0.093 -0.007
H12 0.173 0.021 -0.005
H13 0.803 0.025 0.081
H14 -0.077 0.028 -0.078
H15 0.014 0.020 -0.001
H16 0.019 0.009 -0.015
H17 -0.003 0.019 0.024

# C=C[C@@H]([C@@H]1CO1)[S@](C)=O

Energy above the relaxed shape: 0.237 eV

Positions:
C1 1.015 -2.416 0.562
C2 -0.099 -1.781 0.090
C3 -0.293 -0.324 0.029
C4 0.912 0.457 0.317
C5 1.222 0.926 1.683
O6 0.739 1.841 0.713
S7 -0.846 0.012 -1.752
C8 -1.448 1.662 -1.474
O9 -2.040 -0.860 -1.937
H10 1.892 -1.820 0.906
H11 1.115 -3.474 0.626
H12 -0.923 -2.393 -0.236
H13 -1.116 0.006 0.613
H14 1.765 0.362 -0.382
H15 0.520 0.654 2.456
H16 2.271 1.041 1.989
H17 -2.256 1.620 -0.678
H18 -0.624 2.330 -1.122
H19 -1.867 2.007 -2.379

Forces:
C1 -0.226 2.243 -0.226
C2 1.399 -1.793 0.962
C3 0.194 0.030 -1.652
C4 1.607 1.088 0.124
C5 0.563 -0.441 -0.296
O6 -0.221 -0.162 -0.025
S7 -0.141 -0.554 0.556
C8 -0.053 0.375 2.338
O9 0.250 0.288 -0.097
H10 -0.784 -0.566 -0.251
H11 -0.180 -0.534 -0.115
H12 -0.254 0.023 -0.118
H13 -0.868 0.247 0.633
H14 -0.580 -0.191 0.455
H15 -0.066 0.098 0.191
H16 -0.544 0.052 -0.156
H17 0.923 0.014 -0.932
H18 -0.617 -0.586 -0.354
H19 -0.400 0.370 -1.040

# COCC(O)(O)OC

Energy above the relaxed shape: 6.431 eV

Positions:
C1 -0.031 1.589 -1.964
O2 -0.147 0.029 -1.888
C3 0.738 -0.473 -1.056
C4 0.161 -0.689 0.188
O5 0.925 -1.806 1.069
O6 -1.098 -1.192 0.151
O7 0.002 0.422 0.876
C8 -0.586 0.202 2.396
H9 -0.759 2.107 -2.235
H10 0.850 1.864 -1.951
H11 -0.258 1.984 -0.943
H12 1.827 -0.079 -0.949
H13 1.039 -1.375 -1.452
H14 0.645 -2.595 0.911
H15 -1.434 -0.926 -0.686
H16 -0.637 1.026 2.678
H17 -1.435 -0.289 2.207
H18 0.180 -0.338 2.867

Forces:
C1 -2.895 -7.749 6.634
O2 -1.980 5.694 -3.549
C3 5.883 -0.178 -0.851
C4 -1.679 -3.546 6.795
O5 2.638 10.299 0.246
O6 -1.296 -2.697 -0.589
O7 1.328 2.449 4.260
C8 4.455 -10.222 -7.679
H9 -6.120 3.377 -4.987
H10 8.653 2.308 -1.686
H11 0.327 -1.110 0.655
H12 -1.931 0.650 -0.138
H13 0.204 -2.620 -0.810
H14 -3.239 -7.285 -2.062
H15 -0.782 0.246 -1.069
H16 -1.122 13.086 4.364
H17 -3.071 -1.798 -0.136
H18 0.627 -0.905 0.603